Computed acidities of CC(C)c1nc(N)co1 (isolated molecules, 298.15 K, ±0.5 kcal/mol):

ion formed           atom  deprotonation enthalpy (kcal/mol)
CC(C)c1nc([NH-])co1  N     371.5